Computed reaction thermochemistry (gas phase, 298.15 K, machine-learned potential, ±0.03 eV)

| reaction | heat of reaction (eV) | Gibbs energy of reaction (eV) |
| --- | --- | --- |
| C=CCCC(C)P(C)(C)=O + ClCl (chlorine) ⇌ C=CCCC(C)(Cl)P(C)(C)=O + Cl (hydrogen chloride) | -1.340 | -1.300 |
| C=CCCC(C)P(C)(C)=O + O (water) ⇌ CC(CCCCO)P(C)(C)=O | -0.503 | 0.051 |
| C=CCCC(C)P(C)(C)=O + Cl (hydrogen chloride) ⇌ CC(CCCCCl)P(C)(C)=O | -0.650 | -0.155 |
| C=CCCC(C)P(C)(C)=O + O (water) ⇌ CC(O)CCC(C)P(C)(C)=O | -0.518 | -0.012 |
| C=CCCC(C)S + C (methane) ⇌ C=CCCC + CCS | 0.228 | 0.119 |
| C=CCCC(C)S + C=CC=C (1,3-butadiene) ⇌ CC(S)CCC1CC=CCC1 | -1.690 | -1.034 |
| C=CCCC(C)S + ClCl (chlorine) ⇌ C=CCC(Cl)C(C)S + Cl (hydrogen chloride) | -1.354 | -1.316 |
| C=CCCC(C)S + ClCl (chlorine) ⇌ C=CCCC(S)CCl + Cl (hydrogen chloride) | -1.235 | -1.192 |
| C=CCCC(C)SC + BrBr (bromine) ⇌ CSC(C)CCC(Br)CBr | -1.291 | -0.788 |
| C=CCCC(C)SC + O (water) ⇌ CSC(C)CCC(C)O | -0.531 | -0.030 |
| C=CCCC(C)SC + Cl (hydrogen chloride) ⇌ CSC(C)CCCCCl | -0.615 | -0.133 |
| C=CCCC(C)SC + O (water) ⇌ CSC(C)CCCCO | -0.326 | 0.141 |
| C=CCCC(C)c1ccccc1 + Cl (hydrogen chloride) ⇌ CC(Cl)CCC(C)c1ccccc1 | -0.750 | -0.267 |
| C=CCCC(C)c1ccccc1 + ClCl (chlorine) ⇌ C=CCCC(C)c1cccc(Cl)c1 + Cl (hydrogen chloride) | -1.297 | -1.264 |
| C=CCCC(C)c1ccccc1 + O[N+](=O)[O-] (nitric acid) ⇌ C=CCCC(C)c1ccccc1[N+](=O)[O-] + O (water) | -1.232 | -1.145 |
| C=CCCC(C)c1ccccc1 + O (water) ⇌ CC(O)CCC(C)c1ccccc1 | -0.505 | -0.028 |